## Tautomers, computed (gas phase, 298.15 K, machine-learned potential, ±1.4 kJ/mol)

tautomer A	tautomer B	ΔH (A to B) (kJ/mol)	ΔG (A to B) (kJ/mol)
CC(=O)CB(O)O	C=C(O)CB(O)O	58	60
CC(=O)CB(O)O	CC(O)=CB(O)O	27	29